# Computed electron affinities of radicals (isolated molecules, 298.15 K, ±0.5 kcal/mol)

radical	anion	electron affinity (kcal/mol)
CS(=O)(=O)[CH]CCCCC1CC1	CS(=O)(=O)[CH-]CCCCC1CC1	44.4
CS(=O)(=O)[CH]CCCCC=O	CS(=O)(=O)[CH-]CCCCC=O	51.4
[CH2]S(=O)(=O)CCCCCC1CC1	[CH2-]S(=O)(=O)CCCCCC1CC1	52.0
CS(=O)(=O)[CH]CCCCCO	CS(=O)(=O)[CH-]CCCCCO	52.7
CS(=O)(=O)CCCC[CH]C=O	CS(=O)(=O)CCCC[CH-]C=O	53.5
[CH2]S(=O)(=O)CCCCCC=O	[CH2-]S(=O)(=O)CCCCCC=O	55.1
[CH2]S(=O)(=O)CCCCCCO	[CH2-]S(=O)(=O)CCCCCCO	58.8
CS(=O)(=O)CCCCCC[O]	CS(=O)(=O)CCCCCC[O-]	61.8